Calculated reaction enthalpies from bond strengths (isolated molecules, 298.15 K, bond dissociation enthalpies in kcal/mol, ±0.6 kcal/mol)

CCNC(=O)Cc1ccc(F)cc1 + chlorine (ClCl) → CCNCl + O=C(Cl)Cc1ccc(F)cc1; broken N-C in CCNC(=O)Cc1ccc(F)cc1 98.0, Cl-Cl in chlorine (ClCl) 57.8; formed N-Cl in CCNCl 59.7, C-Cl in O=C(Cl)Cc1ccc(F)cc1 84.2; ΔH 155.8 - 143.9 = 11.9 kcal/mol